# Computed conformers (isolated molecules, atoms numbered as in the SMILES, hydrogens last, from a machine-learned potential, ±0.4 kJ/mol)

## C#C[C@@H](O)/C=C/NC(C)=O

{"conformer": "1", "shape": "C2-C3-O4-H13 -41°; C2-C3-C5-C6 121°; C5-C6-N7-C8 179°; C6-N7-C8-C9 -178°", "relative_energy_kj_per_mol": 0.00}
{"conformer": "2", "shape": "C2-C3-O4-H13 -54°; C2-C3-C5-C6 3°; C5-C6-N7-C8 -178°; C6-N7-C8-C9 178°", "relative_energy_kj_per_mol": 1.27}
{"conformer": "3", "shape": "C2-C3-O4-H13 174°; C2-C3-C5-C6 125°; C5-C6-N7-C8 -179°; C6-N7-C8-C9 -177°", "relative_energy_kj_per_mol": 1.33}
{"conformer": "4", "shape": "C2-C3-O4-H13 42°; C2-C3-C5-C6 125°; C5-C6-N7-C8 179°; C6-N7-C8-C9 178°", "relative_energy_kj_per_mol": 1.90}
{"conformer": "5", "shape": "C2-C3-O4-H13 70°; C2-C3-C5-C6 -1°; C5-C6-N7-C8 3°; C6-N7-C8-C9 177°", "relative_energy_kj_per_mol": 3.97}

19
C#C[C@@H](O)/C=C/NC(C)=O conformer 1, 0.00 kJ/mol
C -3.26 2.66 0.69
C -2.32 2.02 1.09
C -1.18 1.24 1.61
O -1.50 0.68 2.88
C -0.81 0.13 0.69
C 0.41 0.04 0.16
N 0.81 -0.98 -0.70
C 2.07 -1.03 -1.24
C 2.31 -2.17 -2.19
O 2.92 -0.19 -0.99
H -4.08 3.23 0.34
H -0.32 1.92 1.70
H -1.98 1.34 3.38
H -1.58 -0.61 0.48
H 1.19 0.76 0.36
H 0.15 -1.70 -0.94
H 2.21 -1.81 -3.21
H 3.33 -2.52 -2.06
H 1.62 -3.00 -2.04

19
C#C[C@@H](O)/C=C/NC(C)=O conformer 2, 1.27 kJ/mol
C -2.11 2.89 -0.12
C -0.96 2.64 -0.40
C 0.44 2.38 -0.75
O 1.33 3.21 0.01
C 0.86 0.97 -0.51
C 0.04 0.01 -0.08
N 0.45 -1.31 0.13
C -0.42 -2.28 0.55
C 0.19 -3.66 0.69
O -1.60 -2.06 0.75
H -3.12 3.09 0.14
H 0.57 2.61 -1.82
H 1.06 4.12 -0.12
H 1.91 0.77 -0.72
H -1.00 0.18 0.13
H 1.41 -1.55 -0.02
H -0.04 -4.23 -0.21
H -0.28 -4.15 1.53
H 1.27 -3.63 0.82

19
C#C[C@@H](O)/C=C/NC(C)=O conformer 3, 1.33 kJ/mol
C 0.61 -2.28 -3.64
C 0.45 -2.26 -2.45
C 0.24 -2.19 -1.00
O 1.04 -3.22 -0.41
C 0.59 -0.84 -0.46
C -0.28 -0.13 0.25
N -0.01 1.13 0.78
C -0.94 1.82 1.52
C -0.50 3.19 1.97
O -2.04 1.37 1.77
H 0.76 -2.31 -4.70
H -0.82 -2.38 -0.81
H 0.96 -3.11 0.54
H 1.60 -0.48 -0.67
H -1.28 -0.47 0.46
H 0.88 1.55 0.61
H -0.85 3.35 2.99
H 0.57 3.33 1.92
H -0.98 3.93 1.33

19
C#C[C@@H](O)/C=C/NC(C)=O conformer 4, 1.90 kJ/mol
C -1.61 -2.62 -3.00
C -0.85 -2.42 -2.09
C 0.12 -2.15 -1.02
O 1.37 -2.77 -1.31
C 0.26 -0.68 -0.78
C 0.07 -0.14 0.43
N 0.20 1.21 0.72
C -0.03 1.71 1.98
C 0.21 3.19 2.12
O -0.37 1.01 2.90
H -2.30 -2.81 -3.79
H -0.23 -2.62 -0.10
H 1.56 -2.64 -2.24
H 0.53 -0.06 -1.63
H -0.21 -0.74 1.29
H 0.47 1.84 -0.02
H 1.15 3.34 2.64
H -0.58 3.61 2.73
H 0.25 3.72 1.17

## C#C[C@@H](O)/C=C/SC

{"conformer": "1", "shape": "C2-C3-O4-H11 64°; C2-C3-C5-C6 -1°; C5-C6-S7-C8 -179°", "relative_energy_kj_per_mol": 0.00}
{"conformer": "2", "shape": "C2-C3-O4-H11 48°; C2-C3-C5-C6 -130°; C5-C6-S7-C8 153°", "relative_energy_kj_per_mol": 3.10}
{"conformer": "3", "shape": "C2-C3-O4-H11 -53°; C2-C3-C5-C6 9°; C5-C6-S7-C8 153°", "relative_energy_kj_per_mol": 3.72}
{"conformer": "4", "shape": "C2-C3-O4-H11 -38°; C2-C3-C5-C6 118°; C5-C6-S7-C8 -149°", "relative_energy_kj_per_mol": 4.09}
{"conformer": "5", "shape": "C2-C3-O4-H11 -45°; C2-C3-C5-C6 -121°; C5-C6-S7-C8 -178°", "relative_energy_kj_per_mol": 5.00}

16
C#C[C@@H](O)/C=C/SC conformer 1, 0.00 kJ/mol
C -0.40 2.81 0.10
C -1.10 1.83 0.09
C -1.95 0.63 0.04
O -2.82 0.66 -1.09
C -1.17 -0.65 0.08
C 0.16 -0.72 0.13
S 1.05 -2.22 0.16
C 2.73 -1.57 0.26
H 0.20 3.69 0.12
H -2.63 0.66 0.89
H -2.27 0.62 -1.87
H -1.78 -1.55 0.05
H 0.76 0.19 0.17
H 2.96 -0.96 -0.60
H 3.40 -2.43 0.28
H 2.87 -1.00 1.18

16
C#C[C@@H](O)/C=C/SC conformer 2, 3.10 kJ/mol
C -3.62 -0.27 1.34
C -2.70 0.24 0.74
C -1.56 0.83 0.03
O -0.91 1.80 0.82
C -0.63 -0.26 -0.45
C 0.68 -0.25 -0.23
S 1.74 -1.57 -0.68
C 3.28 -0.65 -0.88
H -4.43 -0.71 1.87
H -1.94 1.37 -0.83
H -0.76 1.42 1.69
H -1.10 -1.08 -1.00
H 1.14 0.58 0.30
H 4.06 -1.39 -1.08
H 3.53 -0.12 0.04
H 3.22 0.04 -1.71

16
C#C[C@@H](O)/C=C/SC conformer 3, 3.72 kJ/mol
C -0.70 0.29 2.77
C -0.64 0.95 1.76
C -0.57 1.79 0.56
O 0.41 2.82 0.70
C -0.21 1.03 -0.69
C -0.14 -0.29 -0.77
S 0.12 -1.14 -2.27
C 0.92 -2.63 -1.63
H -0.74 -0.28 3.66
H -1.55 2.25 0.41
H 0.22 3.29 1.52
H -0.03 1.66 -1.56
H -0.30 -0.91 0.11
H 1.89 -2.40 -1.21
H 1.04 -3.31 -2.48
H 0.29 -3.11 -0.89

16
C#C[C@@H](O)/C=C/SC conformer 4, 4.09 kJ/mol
C 2.17 -3.05 0.44
C 1.79 -1.91 0.57
C 1.35 -0.52 0.75
O 2.48 0.35 0.87
C 0.54 -0.05 -0.42
C -0.74 0.32 -0.29
S -1.76 0.73 -1.64
C -2.84 1.94 -0.84
H 2.49 -4.05 0.31
H 0.74 -0.46 1.65
H 3.15 -0.10 1.38
H 1.04 -0.04 -1.38
H -1.21 0.32 0.69
H -3.59 2.21 -1.57
H -2.28 2.82 -0.55
H -3.33 1.50 0.02

## C#C[C@@H](O)/C=C/[N+](=O)[O-]

{"conformer": "1", "shape": "C2-C3-O4-H12 -45°; C2-C3-C5-C6 -122°; C5-C6-N7-O8 -178°", "relative_energy_kj_per_mol": 0.00}
{"conformer": "2", "shape": "C2-C3-O4-H12 55°; C2-C3-C5-C6 1°; C5-C6-N7-O8 -1°", "relative_energy_kj_per_mol": 1.07}
{"conformer": "3", "shape": "C2-C3-O4-H12 -52°; C2-C3-C5-C6 8°; C5-C6-N7-O8 179°", "relative_energy_kj_per_mol": 3.52}
{"conformer": "4", "shape": "C2-C3-O4-H12 40°; C2-C3-C5-C6 120°; C5-C6-N7-O8 0°", "relative_energy_kj_per_mol": 5.15}
{"conformer": "5", "shape": "C2-C3-O4-H12 -41°; C2-C3-C5-C6 117°; C5-C6-N7-O8 -178°", "relative_energy_kj_per_mol": 5.32}

14
C#C[C@@H](O)/C=C/[N+](=O)[O-] conformer 1, 0.00 kJ/mol
C -0.56 -2.98 -0.54
C -0.46 -1.80 -0.75
C -0.36 -0.36 -1.03
O -1.62 0.29 -0.95
C 0.58 0.29 -0.07
C 0.21 1.28 0.73
N 1.18 1.88 1.64
O 0.74 2.76 2.37
O 2.33 1.47 1.64
H -0.65 -4.02 -0.34
H 0.06 -0.24 -2.04
H -2.26 -0.25 -1.41
H 1.60 -0.07 -0.04
H -0.77 1.73 0.79

14
C#C[C@@H](O)/C=C/[N+](=O)[O-] conformer 2, 1.07 kJ/mol
C 2.56 -0.97 0.07
C 1.76 -0.10 0.33
C 0.78 0.95 0.60
O 1.09 2.16 -0.08
C -0.63 0.54 0.29
C -0.97 -0.66 -0.16
N -2.37 -0.97 -0.46
O -3.22 -0.11 -0.26
O -2.58 -2.09 -0.89
H 3.28 -1.72 -0.15
H 0.83 1.21 1.66
H 1.17 1.96 -1.02
H -1.39 1.29 0.44
H -0.32 -1.49 -0.36

14
C#C[C@@H](O)/C=C/[N+](=O)[O-] conformer 3, 3.52 kJ/mol
C -0.73 -2.45 -0.94
C -0.44 -1.67 -0.07
C -0.10 -0.75 1.02
O 1.07 -1.17 1.72
C 0.18 0.65 0.56
C -0.04 1.07 -0.67
N 0.23 2.46 -1.03
O 0.02 2.75 -2.20
O 0.64 3.23 -0.17
H -0.98 -3.14 -1.71
H -0.95 -0.71 1.71
H 0.95 -2.08 1.98
H 0.57 1.33 1.31
H -0.41 0.49 -1.50

14
C#C[C@@H](O)/C=C/[N+](=O)[O-] conformer 4, 5.15 kJ/mol
C -0.58 -2.56 -1.55
C -0.80 -1.48 -1.07
C -1.06 -0.20 -0.41
O -2.24 -0.23 0.38
C 0.12 0.20 0.42
C 0.79 1.32 0.20
N 1.93 1.69 1.03
O 2.26 0.95 1.94
O 2.48 2.74 0.74
H -0.39 -3.51 -2.00
H -1.24 0.56 -1.17
H -2.28 -1.08 0.83
H 0.42 -0.45 1.24
H 0.60 2.05 -0.57

## C#C[C@@H](O)/C=C\c1ccc([N+](=O)[O-])cc1

{"conformer": "1", "shape": "C2-C3-O4-H18 -48°; C2-C3-C5-C6 100°; C5-C6-C7-C8 143°; C9-C10-N11-O12 180°", "relative_energy_kj_per_mol": 0.00}
{"conformer": "2", "shape": "C2-C3-O4-H18 52°; C2-C3-C5-C6 145°; C5-C6-C7-C8 39°; C9-C10-N11-O12 1°", "relative_energy_kj_per_mol": 0.01}
{"conformer": "3", "shape": "C2-C3-O4-H18 42°; C2-C3-C5-C6 102°; C5-C6-C7-C8 143°; C9-C10-N11-O12 -1°", "relative_energy_kj_per_mol": 1.70}
{"conformer": "4", "shape": "C2-C3-O4-H18 -177°; C2-C3-C5-C6 105°; C5-C6-C7-C8 -39°; C9-C10-N11-O12 -1°", "relative_energy_kj_per_mol": 3.63}